**Reaction enthalpies from bond strengths, calculated (isolated molecules, 298.15 K, bond dissociation enthalpies in kcal/mol, ±0.5 kcal/mol)**

NCc1csc(N)n1 + chlorine (ClCl) → NCl + NCc1csc(Cl)n1: ΔH 9.0 kcal/mol
  broken: N-C in NCc1csc(N)n1 105.6, Cl-Cl in chlorine (ClCl) 57.8
  formed: N-Cl in NCl 61.3, C-Cl in NCc1csc(Cl)n1 93.1